**Conformers (calculated, isolated molecules, atoms numbered as in the SMILES, hydrogens last, ±0.4 kJ/mol)**

**CC[C@@]1(C(N)=O)CCC[C@@H](C(F)(F)F)CC1**

| conformer | shape | ΔE (kJ/mol) |
| --- | --- | --- |
| 1 | C1-C2-C3-C4 51°; C2-C3-C4-N5 52°; C3-C4-N5-H22 -176°; C9-C10-C11-F12 -53° | 0.00 |
| 2 | C1-C2-C3-C4 -56°; C2-C3-C4-N5 -69°; C3-C4-N5-H22 1°; C9-C10-C11-F12 179° | 0.16 |
| 3 | C1-C2-C3-C4 48°; C2-C3-C4-N5 77°; C3-C4-N5-H22 -171°; C9-C10-C11-F12 178° | 1.04 |
| 4 | C1-C2-C3-C4 50°; C2-C3-C4-N5 79°; C3-C4-N5-H22 -169°; C9-C10-C11-F12 -52° | 3.91 |
| 5 | C1-C2-C3-C4 175°; C2-C3-C4-N5 -85°; C3-C4-N5-H22 172°; C9-C10-C11-F12 67° | 4.03 |

**CC[C@@]1(C(N)=O)CCC[C@H](C(F)(F)F)CC1**

| conformer | shape | ΔE (kJ/mol) |
| --- | --- | --- |
| 1 | C1-C2-C3-C4 60°; C2-C3-C4-N5 61°; C3-C4-N5-H22 12°; C9-C10-C11-F12 173° | 0.00 |
| 2 | C1-C2-C3-C4 -58°; C2-C3-C4-N5 -66°; C3-C4-N5-H22 174°; C9-C10-C11-F12 -180° | 2.49 |
| 3 | C1-C2-C3-C4 -51°; C2-C3-C4-N5 -53°; C3-C4-N5-H22 12°; C9-C10-C11-F12 -66° | 3.44 |
| 4 | C1-C2-C3-C4 50°; C2-C3-C4-N5 81°; C3-C4-N5-H22 179°; C9-C10-C11-F12 61° | 5.81 |
| 5 | C1-C2-C3-C4 -178°; C2-C3-C4-N5 70°; C3-C4-N5-H22 -4°; C9-C10-C11-F12 51° | 6.33 |